**Calculated conformers (isolated molecules, atoms numbered as in the SMILES, hydrogens last, ±0.4 kJ/mol)**

C=C[C@H](Cc1ccccc1)OC(=O)CC(=C)C

| conformer | shape | ΔE (kJ/mol) |
| --- | --- | --- |
| 1 | C1-C2-C3-C4 -125°; C2-C3-C4-C5 180°; C3-C4-C5-C6 -74°; C2-C3-O11-C12 -92°; C3-O11-C12-O13 2° | 0.00 |
| 2 | C1-C2-C3-C4 120°; C2-C3-C4-C5 67°; C3-C4-C5-C6 75°; C2-C3-O11-C12 -154°; C3-O11-C12-O13 0° | 5.45 |
| 3 | C1-C2-C3-C4 -109°; C2-C3-C4-C5 74°; C3-C4-C5-C6 79°; C2-C3-O11-C12 -157°; C3-O11-C12-O13 1° | 5.74 |
| 4 | C1-C2-C3-C4 -128°; C2-C3-C4-C5 180°; C3-C4-C5-C6 -89°; C2-C3-O11-C12 -89°; C3-O11-C12-O13 2° | 5.90 |
| 5 | C1-C2-C3-C4 -117°; C2-C3-C4-C5 -176°; C3-C4-C5-C6 -81°; C2-C3-O11-C12 -131°; C3-O11-C12-O13 7° | 6.09 |

C=C[C@H](Cc1ccccc1)OC(=O)CCC(=O)O

| conformer | shape | ΔE (kJ/mol) |
| --- | --- | --- |
| 1 | C1-C2-C3-C4 -117°; C2-C3-C4-C5 -177°; C3-C4-C5-C6 -52°; C2-C3-O11-C12 -122°; C3-O11-C12-O13 0° | 0.00 |
| 2 | C1-C2-C3-C4 -111°; C2-C3-C4-C5 72°; C3-C4-C5-C6 -101°; C2-C3-O11-C12 -155°; C3-O11-C12-O13 -1° | 0.76 |
| 3 | C1-C2-C3-C4 -9°; C2-C3-C4-C5 -177°; C3-C4-C5-C6 -80°; C2-C3-O11-C12 -125°; C3-O11-C12-O13 5° | 2.59 |
| 4 | C1-C2-C3-C4 -111°; C2-C3-C4-C5 -61°; C3-C4-C5-C6 88°; C2-C3-O11-C12 -159°; C3-O11-C12-O13 -1° | 2.87 |
| 5 | C1-C2-C3-C4 -116°; C2-C3-C4-C5 -176°; C3-C4-C5-C6 93°; C2-C3-O11-C12 -134°; C3-O11-C12-O13 6° | 3.17 |

C=C[C@H](Cc1ccccc1)OC(=O)CCCO

| conformer | shape | ΔE (kJ/mol) |
| --- | --- | --- |
| 1 | C1-C2-C3-C4 -127°; C2-C3-C4-C5 -178°; C3-C4-C5-C6 111°; C2-C3-O11-C12 -91°; C3-O11-C12-O13 2° | 0.00 |
| 2 | C1-C2-C3-C4 -126°; C2-C3-C4-C5 66°; C3-C4-C5-C6 79°; C2-C3-O11-C12 -86°; C3-O11-C12-O13 -5° | 5.95 |
| 3 | C1-C2-C3-C4 123°; C2-C3-C4-C5 68°; C3-C4-C5-C6 -104°; C2-C3-O11-C12 -155°; C3-O11-C12-O13 1° | 7.34 |
| 4 | C1-C2-C3-C4 122°; C2-C3-C4-C5 68°; C3-C4-C5-C6 75°; C2-C3-O11-C12 -154°; C3-O11-C12-O13 1° | 7.99 |
| 5 | C1-C2-C3-C4 121°; C2-C3-C4-C5 68°; C3-C4-C5-C6 74°; C2-C3-O11-C12 -155°; C3-O11-C12-O13 1° | 8.58 |

C=C[C@H](Cc1ccccc1)OC(=O)CCN

| conformer | shape | ΔE (kJ/mol) |
| --- | --- | --- |
| 1 | C1-C2-C3-C4 121°; C2-C3-C4-C5 66°; C3-C4-C5-C6 76°; C2-C3-O11-C12 -154°; C3-O11-C12-O13 1° | 0.00 |
| 2 | C1-C2-C3-C4 -9°; C2-C3-C4-C5 -180°; C3-C4-C5-C6 -85°; C2-C3-O11-C12 -133°; C3-O11-C12-O13 3° | 2.04 |
| 3 | C1-C2-C3-C4 -108°; C2-C3-C4-C5 74°; C3-C4-C5-C6 78°; C2-C3-O11-C12 -159°; C3-O11-C12-O13 5° | 5.80 |
| 4 | C1-C2-C3-C4 -8°; C2-C3-C4-C5 -178°; C3-C4-C5-C6 -83°; C2-C3-O11-C12 -131°; C3-O11-C12-O13 7° | 6.00 |
| 5 | C1-C2-C3-C4 122°; C2-C3-C4-C5 69°; C3-C4-C5-C6 75°; C2-C3-O11-C12 -156°; C3-O11-C12-O13 0° | 7.26 |

C=C[C@H](Cc1ccccc1)OC(=O)CCO

| conformer | shape | ΔE (kJ/mol) |
| --- | --- | --- |
| 1 | C1-C2-C3-C4 -116°; C2-C3-C4-C5 -178°; C3-C4-C5-C6 -84°; C2-C3-O11-C12 -137°; C3-O11-C12-O13 6°; hydrogen bond O16-H···O13 2.17 Å | 0.00 |
| 2 | C1-C2-C3-C4 -127°; C2-C3-C4-C5 178°; C3-C4-C5-C6 -85°; C2-C3-O11-C12 -89°; C3-O11-C12-O13 -1°; hydrogen bond O16-H···O13 2.14 Å | 0.63 |
| 3 | C1-C2-C3-C4 121°; C2-C3-C4-C5 69°; C3-C4-C5-C6 76°; C2-C3-O11-C12 -154°; C3-O11-C12-O13 1°; hydrogen bond O16-H···O13 2.14 Å | 0.84 |
| 4 | C1-C2-C3-C4 -109°; C2-C3-C4-C5 73°; C3-C4-C5-C6 77°; C2-C3-O11-C12 -157°; C3-O11-C12-O13 1°; hydrogen bond O16-H···O13 2.15 Å | 0.85 |
| 5 | C1-C2-C3-C4 -127°; C2-C3-C4-C5 176°; C3-C4-C5-C6 92°; C2-C3-O11-C12 -92°; C3-O11-C12-O13 1°; hydrogen bond O16-H···O13 2.15 Å | 1.04 |

C=C[C@H](Cc1ccccc1)OC(=O)COC

| conformer | shape | ΔE (kJ/mol) |
| --- | --- | --- |
| 1 | C1-C2-C3-C4 -128°; C2-C3-C4-C5 -177°; C3-C4-C5-C6 116°; C2-C3-O11-C12 -89°; C3-O11-C12-O13 2° | 0.00 |
| 2 | C1-C2-C3-C4 -109°; C2-C3-C4-C5 73°; C3-C4-C5-C6 -102°; C2-C3-O11-C12 -156°; C3-O11-C12-O13 1° | 0.69 |
| 3 | C1-C2-C3-C4 -109°; C2-C3-C4-C5 72°; C3-C4-C5-C6 -102°; C2-C3-O11-C12 -156°; C3-O11-C12-O13 0° | 0.92 |
| 4 | C1-C2-C3-C4 -113°; C2-C3-C4-C5 -61°; C3-C4-C5-C6 -89°; C2-C3-O11-C12 -159°; C3-O11-C12-O13 1° | 2.35 |
| 5 | C1-C2-C3-C4 -109°; C2-C3-C4-C5 72°; C3-C4-C5-C6 -103°; C2-C3-O11-C12 -156°; C3-O11-C12-O13 0° | 3.11 |